**Calculated proton affinities (gas phase, 298.15 K, ±2 kJ/mol)**

BCCC(=O)O

ion formed: atom | proton affinity (kJ/mol)
BCCC(O)=[OH+]: O | 812

O=C(O)C(Cc1ccccc1)NC(F)F

O=C(O)C(Cc1ccccc1)[NH2+]C(F)F: N | 879
OC(=[OH+])C(Cc1ccccc1)NC(F)F: O | 844

FC(F)(F)Oc1ccc2ccncc2c1

FC(F)(F)Oc1ccc2cc[nH+]cc2c1: N | 941
FC(F)(F)[OH+]c1ccc2ccncc2c1: O | 681

CC(CS(C)(=O)=O)OC(=O)CCN

CC(CS(C)(=O)=O)OC(=O)CC[NH3+]: N | 992